# Calculated reaction enthalpies from bond strengths (gas phase, 298.15 K, bond dissociation enthalpies in kJ/mol, from a machine-learned potential, ±1.9 kJ/mol)

O=C1CC(Cl)CO1 + C -> CC1COC(=O)C1 + Cl: ΔH -21.8 kJ/mol
  broken: C-Cl in O=C1CC(Cl)CO1 342.6, C-H in C 438.0
  formed: C-C in CC1COC(=O)C1 371.3, Cl-H in Cl 431.1